# Reaction enthalpies from bond strengths, calculated (isolated molecules, 298.15 K, bond dissociation enthalpies in kJ/mol, from a machine-learned potential, ±3 kJ/mol)

O=C(NC1NCCCN1C(O)C1CC1)c1ccccc1 + ammonia (N) → NC1NCCCN1C(O)C1CC1 + carbamoylbenzene (NC(=O)c1ccccc1): ΔH 25.5 kJ/mol
  broken: C-N in O=C(NC1NCCCN1C(O)C1CC1)c1ccccc1 377.7, N-H in ammonia (N) 448.6
  formed: C-N in NC1NCCCN1C(O)C1CC1 338.9, N-H in carbamoylbenzene (NC(=O)c1ccccc1) 461.9